Computed tautomers (gas phase, 298.15 K, from a machine-learned potential, ±0.018 eV):

tautomer A	tautomer B	ΔH (A to B) (eV)	ΔG (A to B) (eV)	B at equilibrium (%)
CC(O)CCC(N)=O	CC(O)CCC(=N)O	0.556	0.569	<1
CC(O)CCC(N)=O	CC(O)CC=C(N)O	0.927	0.932	<1
C=C(C)C=C=O	C=C(C)C#CO	1.393	1.345	<1
NCCOC(=O)CCF	NCCOC(O)=CCF	0.972	0.988	<1
CC=CC[N+](=O)[O-]	CC=CC=[N+]([O-])O	0.277	0.289	<1
N#CC1CC(=O)NC1=O	N#CC1=C(O)NC(=O)C1	0.574	0.569	<1
N#CC1CC(=O)NC1=O	N#CC1CC(O)=NC1=O	0.639	0.645	<1
N#CC1CC(=O)NC1=O	N#CC1CC(=O)N=C1O	0.688	0.693	<1
N#CC1CC(=O)NC1=O	N#CC1C=C(O)NC1=O	0.984	0.971	<1
NC(=O)COCC(N)=O	N=C(O)COCC(N)=O	0.511	0.530	<1
NC(=O)COCC(N)=O	N=C(O)COC=C(N)O	1.542	1.558	<1
NC(=O)COCC(N)=O	NC(O)=COC=C(N)O	2.117	2.122	<1
NC(=O)COCC(N)=O	NC(=O)COC=C(N)O	1.019	1.053	<1
C=CC(C)=S	C=CC(=C)S	0.137	0.131	<1
C#CCNC[N+](=O)[O-]	C#CCNC=[N+]([O-])O	0.514	0.490	<1